## Deprotonation enthalpies, calculated (isolated molecules, 298.15 K, ±0.02 eV)

### CC(=O)Oc1cccc(Cc2ccccc2)n1

| ion formed | atom | deprotonation enthalpy (eV) |
| --- | --- | --- |
| [CH2-]C(=O)Oc1cccc(Cc2ccccc2)n1 | C | 15.564 |

### CC(=O)Oc1cccc(F)n1

| ion formed | atom | deprotonation enthalpy (eV) |
| --- | --- | --- |
| [CH2-]C(=O)Oc1cccc(F)n1 | C | 15.395 |

### CC(=O)Oc1cccc(O)n1

| ion formed | atom | deprotonation enthalpy (eV) |
| --- | --- | --- |
| CC(=O)Oc1cccc([O-])n1 | O | 14.652 |
| [CH2-]C(=O)Oc1cccc(O)n1 | C | 15.505 |

### CC(=O)Oc1cccc(OC(C)=O)n1

| ion formed | atom | deprotonation enthalpy (eV) |
| --- | --- | --- |
| [CH2-]C(=O)Oc1cccc(OC(C)=O)n1 | C | 15.366 |